# Conformers (calculated, isolated molecules, atoms numbered as in the SMILES, hydrogens last, ±0.4 kJ/mol)

## C/C=C/C(N)=O

conformer,shape,relative energy (kJ/mol)
1,C2-C3-C4-N5 179°; C3-C4-N5-H12 -5°,0.0
2,C2-C3-C4-N5 -19°; C3-C4-N5-H12 -172°,5.4

## N/C=C/C[SiH3]

conformer,shape,relative energy (kJ/mol)
1,H6-N1-C2-C3 19°; C2-C3-C4-Si5 113°,0.0
2,H6-N1-C2-C3 -18°; C2-C3-C4-Si5 -3°,3.9

## CC#CCCCCC(C)=O

conformer,shape,relative energy (kJ/mol)
1,C3-C4-C5-C6 -62°; C4-C5-C6-C7 179°; C5-C6-C7-C8 71°; C6-C7-C8-C9 -170°,0.0
2,C3-C4-C5-C6 179°; C4-C5-C6-C7 178°; C5-C6-C7-C8 -72°; C6-C7-C8-C9 169°,1.6
3,C3-C4-C5-C6 -82°; C4-C5-C6-C7 57°; C5-C6-C7-C8 64°; C6-C7-C8-C9 -168°,1.6
4,C3-C4-C5-C6 180°; C4-C5-C6-C7 180°; C5-C6-C7-C8 -180°; C6-C7-C8-C9 -180°,2.0
5,C3-C4-C5-C6 64°; C4-C5-C6-C7 -178°; C5-C6-C7-C8 -177°; C6-C7-C8-C9 -178°,2.1